Bond lengths and angles, computed (isolated molecules, atoms numbered as in the SMILES, hydrogens last)

**C=C(N[C@H]([C@H]1C[C@@H]1O)S(N)(=O)=O)c1cccc2sc(Cl)c(CO)c12**

bond	length (Å)
C1=C2	1.340
C2-N3	1.397
N3-C4	1.437
C4-C5	1.497
C5-C6	1.517
C6-C7	1.486
C7-O8	1.392
C4-S9	1.817
S9-N10	1.616
S9=O11	1.428
S9=O12	1.431
C2-C13	1.487
C13:C14	1.388
C14:C15	1.400
C15:C16	1.381
C16:C17	1.394
C17:S18	1.732
S18:C19	1.724
C19-Cl20	1.715
C19:C21	1.360
C21-C22	1.501
C22-O23	1.433
C21:C24	1.449
C7-C5	1.496
C24:C13	1.414
C24:C17	1.412
C1-H25	1.078
C1-H26	1.079
N3-H27	1.007
C4-H28	1.096
C5-H29	1.083
C6-H30	1.079
C6-H31	1.080
C7-H32	1.083
O8-H33	0.961
N10-H34	1.019
N10-H35	1.007
C14-H36	1.081
C15-H37	1.080
C16-H38	1.081
C22-H39	1.091
C22-H40	1.083
O23-H41	0.960

angle	value (degrees)
C1-C2-N3	125.4
C1-C2-C13	121.2
N3-C2-C13	113.3
C2-N3-C4	121.5
N3-C4-C5	112.3
N3-C4-S9	110.6
C5-C4-S9	109.4
C4-C5-C6	120.1
C4-C5-C7	119.2
C6-C5-C7	59.1
C5-C6-C7	59.7
C6-C7-O8	116.8
C6-C7-C5	61.2
O8-C7-C5	118.8

**C=C(N[C@H]([C@@H]1C[C@@H]1O)S(N)(=O)=O)c1cccc2sc(Cl)c(CO)c12**

bond	length (Å)
C1=C2	1.338
C2-N3	1.416
N3-C4	1.454
C4-C5	1.514
C5-C6	1.512
C6-C7	1.491
C7-O8	1.398
C4-S9	1.807
S9-N10	1.621
S9=O11	1.438
S9=O12	1.429
C2-C13	1.486
C13:C14	1.389
C14:C15	1.400
C15:C16	1.381
C16:C17	1.394
C17:S18	1.731
S18:C19	1.727
C19-Cl20	1.711
C19:C21	1.361
C21-C22	1.503
C22-O23	1.423
C21:C24	1.451
C7-C5	1.507
C24:C13	1.414
C24:C17	1.411
C1-H25	1.079
C1-H26	1.082
N3-H27	1.016
C4-H28	1.089
C5-H29	1.080
C6-H30	1.079
C6-H31	1.080
C7-H32	1.082
O8-H33	0.968
N10-H34	1.017
N10-H35	1.008
C14-H36	1.082
C15-H37	1.080
C16-H38	1.081
C22-H39	1.090
C22-H40	1.087
O23-H41	0.970

angle	value (degrees)
C1-C2-N3	122.1
C1-C2-C13	122.6
N3-C2-C13	115.3
C2-N3-C4	118.0
N3-C4-C5	116.1
N3-C4-S9	108.8
C5-C4-S9	107.1
C4-C5-C6	121.1
C4-C5-C7	120.8
C6-C5-C7	59.2
C5-C6-C7	60.3
C6-C7-O8	116.3
C6-C7-C5	60.6
O8-C7-C5	119.2

**C=C(NC)[C@]1(C(F)(F)F)Sc2sccc21**

bond	length (Å)
C1=C2	1.343
C2-N3	1.381
N3-C4	1.445
C2-C5	1.503
C5-C6	1.529
C6-F7	1.337
C6-F8	1.331
C6-F9	1.335
C5-S10	1.899
S10-C11	1.766
C11:S12	1.701
S12:C13	1.735
C13:C14	1.370
C14:C15	1.418
C15-C5	1.510
C15:C11	1.356
C1-H16	1.076
C1-H17	1.078
N3-H18	1.005
C4-H19	1.089
C4-H20	1.095
C4-H21	1.086
C13-H22	1.077
C14-H23	1.078

angle	value (degrees)
C1-C2-N3	124.4
C1-C2-C5	120.6
N3-C2-C5	115.0
C2-N3-C4	118.9
C2-C5-C6	113.6
C2-C5-S10	112.7
C2-C5-C15	117.1
C6-C5-S10	109.9
C6-C5-C15	112.7
S10-C5-C15	88.2
C5-C6-F7	112.4
C5-C6-F8	111.9
C5-C6-F9	109.9
F7-C6-F8	107.1

**C=C(NC)[C@H]1CNCC[C@]2(Br)CN(B(O)O)CC[C@@H]12**

bond	length (Å)
C1=C2	1.347
C2-N3	1.379
N3-C4	1.443
C2-C5	1.514
C5-C6	1.526
C6-N7	1.459
N7-C8	1.466
C8-C9	1.528
C9-C10	1.544
C10-Br11	1.988
C10-C12	1.537
C12-N13	1.440
N13-B14	1.416
B14-O15	1.376
B14-O16	1.372
N13-C17	1.447
C17-C18	1.522
C18-C19	1.528
C19-C5	1.561
C19-C10	1.542
C1-H20	1.079
C1-H21	1.079
N3-H22	1.006
C4-H23	1.087
C4-H24	1.090
C4-H25	1.096
C5-H26	1.091
C6-H27	1.090
C6-H28	1.097
N7-H29	1.010
C8-H30	1.090
C8-H31	1.092
C9-H32	1.093
C9-H33	1.088
C12-H34	1.101
C12-H35	1.086
O15-H36	0.955
O16-H37	0.957
C17-H38	1.090
C17-H39	1.098
C18-H40	1.092
C18-H41	1.091
C19-H42	1.096

angle	value (degrees)
C1-C2-N3	123.4
C1-C2-C5	120.2
N3-C2-C5	116.3
C2-N3-C4	119.4
C2-C5-C6	110.5
C2-C5-C19	115.6
C6-C5-C19	114.0
C5-C6-N7	112.0
C6-N7-C8	115.9
N7-C8-C9	114.8
C8-C9-C10	114.7
C9-C10-Br11	107.3
C9-C10-C12	108.2
C9-C10-C19	115.8

**C=C(NC)[C@H]1CNCC[C@@]2(Br)CN(B(O)O)CC[C@H]12**

bond	length (Å)
C1=C2	1.342
C2-N3	1.390
N3-C4	1.446
C2-C5	1.512
C5-C6	1.543
C6-N7	1.451
N7-C8	1.452
C8-C9	1.533
C9-C10	1.525
C10-Br11	1.983
C10-C12	1.536
C12-N13	1.433
N13-B14	1.416
B14-O15	1.373
B14-O16	1.377
N13-C17	1.451
C17-C18	1.521
C18-C19	1.531
C19-C5	1.538
C19-C10	1.539
C1-H20	1.079
C1-H21	1.079
N3-H22	1.006
C4-H23	1.089
C4-H24	1.087
C4-H25	1.095
C5-H26	1.094
C6-H27	1.092
C6-H28	1.095
N7-H29	1.010
C8-H30	1.089
C8-H31	1.093
C9-H32	1.094
C9-H33	1.094
C12-H34	1.089
C12-H35	1.100
O15-H36	0.957
O16-H37	0.957
C17-H38	1.097
C17-H39	1.086
C18-H40	1.090
C18-H41	1.093
C19-H42	1.099

angle	value (degrees)
C1-C2-N3	123.7
C1-C2-C5	121.8
N3-C2-C5	114.6
C2-N3-C4	118.9
C2-C5-C6	109.2
C2-C5-C19	110.8
C6-C5-C19	115.7
C5-C6-N7	114.9
C6-N7-C8	116.3
N7-C8-C9	117.6
C8-C9-C10	118.7
C9-C10-Br11	109.4
C9-C10-C12	108.1
C9-C10-C19	113.6

**C=C(NC)c1cccc(N(CCN)C(N)=O)c1F**

bond	length (Å)
C1=C2	1.345
C2-N3	1.385
N3-C4	1.445
C2-C5	1.485
C5:C6	1.397
C6:C7	1.389
C7:C8	1.389
C8:C9	1.393
C9-N10	1.415
N10-C11	1.460
C11-C12	1.526
C12-N13	1.454
N10-C14	1.377
C14-N15	1.380
C14=O16	1.218
C9:C17	1.393
C17-F18	1.345
C17:C5	1.391
C1-H19	1.078
C1-H20	1.078
N3-H21	1.005
C4-H22	1.089
C4-H23	1.095
C4-H24	1.086
C6-H25	1.080
C7-H26	1.080
C8-H27	1.081
C11-H28	1.088
C11-H29	1.092
C12-H30	1.092
C12-H31	1.092
N13-H32	1.013
N13-H33	1.011
N15-H34	1.005
N15-H35	1.004

angle	value (degrees)
C1-C2-N3	124.4
C1-C2-C5	120.1
N3-C2-C5	115.4
C2-N3-C4	118.5
C2-C5-C6	120.9
C2-C5-C17	122.2
C6-C5-C17	116.9
C5-C6-C7	121.3
C6-C7-C8	120.1
C7-C8-C9	120.3
C8-C9-N10	121.0
C8-C9-C17	118.1
N10-C9-C17	120.8
C9-N10-C11	118.3